**Tautomeric equilibria, calculated (isolated molecules, 298.15 K, from a machine-learned potential, ±0.5 kcal/mol)**

tautomer A,tautomer B,ΔH (A to B) (kcal/mol),ΔG (A to B) (kcal/mol)
C=C(O)CC(Cl)Oc1ccccc1,CC(=O)CC(Cl)Oc1ccccc1,-11.3,-12.3
CC(O)=CC(Cl)Oc1ccccc1,CC(=O)CC(Cl)Oc1ccccc1,-9.1,-9.8
C=C(O)CCC(C)Cl,CC(=O)CCC(C)Cl,-12.1,-12.8
CC(O)=CCC(C)Cl,CC(=O)CCC(C)Cl,-10.8,-11.5
CC(O)=CCC(Cl)C(F)(F)F,CC(=O)CCC(Cl)C(F)(F)F,-11.7,-11.8
C=C(O)CCC(Cl)C(F)(F)F,CC(=O)CCC(Cl)C(F)(F)F,-11.7,-12.4
CC(O)=CCC(Cl)C=C(O)O,CC(=O)CCC(Cl)CC(=O)O,-34.3,-34.7
C=C(O)CCC(Cl)CC(=O)O,CC(=O)CCC(Cl)CC(=O)O,-12.5,-13.0
CC(=O)CCC(Cl)C=C(O)O,CC(=O)CCC(Cl)CC(=O)O,-21.8,-22.4
C=C(O)CCC(Cl)C=C(O)O,CC(=O)CCC(Cl)CC(=O)O,-36.4,-37.2
C=C(O)CCC(Cl)c1ccc(C#N)cc1,CC(=O)CCC(Cl)c1ccc(C#N)cc1,-12.2,-12.8
CC(O)=CCC(Cl)c1ccc(C#N)cc1,CC(=O)CCC(Cl)c1ccc(C#N)cc1,-10.6,-11.2
CC(O)=CCC(Cl)c1ccc(F)cc1,CC(=O)CCC(Cl)c1ccc(F)cc1,-10.2,-10.9
C=C(O)CCC(Cl)c1ccc(F)cc1,CC(=O)CCC(Cl)c1ccc(F)cc1,-12.2,-12.8